# Computed enthalpies of isomers of C7H11BFN5O6S (isolated molecules, 298.15 K, ±1.3 kJ/mol)

{"isomer": "NC(=O)[C@@H]1[C@@H](F)[C@H](NS(=O)(=O)c2nnon2)C[C@H]1B(O)O", "delta_h_relative_to_the_lowest_isomer_listed_kj_per_mol": 0.0}
{"isomer": "NC(=O)[C@@H]1[C@@H](F)[C@H](NS(=O)(=O)c2nnon2)C[C@@H]1B(O)O", "delta_h_relative_to_the_lowest_isomer_listed_kj_per_mol": 2.5}
{"isomer": "NC(=O)[C@@H]1[C@@H](F)[C@@H](NS(=O)(=O)c2nnon2)C[C@H]1B(O)O", "delta_h_relative_to_the_lowest_isomer_listed_kj_per_mol": 11.4}
{"isomer": "NC(=O)[C@@H]1[C@@H](F)[C@@H](NS(=O)(=O)c2nnon2)C[C@@H]1B(O)O", "delta_h_relative_to_the_lowest_isomer_listed_kj_per_mol": 20.9}